# Reaction thermochemistry, calculated (isolated molecules, 298.15 K, ±3 kJ/mol)

reaction	reaction enthalpy (kJ/mol)	ΔG (kJ/mol)
NC1CC(C2CC2)CCC1=O + NO = NC1CC(C2CC2)CCC1=NO + O	-43	-35